**Tautomeric equilibria (computed, gas phase, 298.15 K, machine-learned potential, ±0.5 kcal/mol)**

tautomer A          tautomer B          ΔH (A to B) (kcal/mol)  ΔG (A to B) (kcal/mol)
CC(C)CC(=O)N(C)CCO  CC(C)C=C(O)N(C)CCO  24.2                    24.6